Heats of reaction, calculated (isolated molecules, 298.15 K, machine-learned potential, ±0.04 eV)

reaction: heat of reaction (eV), ΔG (eV)
CC(C)(C)c1ccc2c(Cl)c(C(=O)O)oc2c1 + hydrogen chloride (Cl) ⇌ CC(C)(C)c1ccc2cc(C(=O)O)oc2c1 + chlorine (ClCl): 1.087, 1.067
CNC(=O)c1cc2ccc(C(C)(C)C)cc2o1 + water (O) ⇌ CC(C)(C)c1ccc2cc(C(=O)O)oc2c1 + methylamine (CN): 0.423, 0.406
CC(C)(C)c1cc2cc(Cl)c(C(C)(C)C)cc2o1 + hydrogen chloride (Cl) ⇌ CC(C)(C)c1ccc2cc(C(C)(C)C)oc2c1 + chlorine (ClCl): 1.100, 1.063
CC(C)(C)c1ccc2cc(C(C)(C)CCl)oc2c1 + hydrogen chloride (Cl) ⇌ CC(C)(C)c1ccc2cc(C(C)(C)C)oc2c1 + chlorine (ClCl): 1.226, 1.190